**Calculated bond lengths and angles (gas phase, atoms numbered as in the SMILES, hydrogens last)**

**CCO[C@@H]1C[C@@H](NN)C[C@H]1[C@H](OC(=O)Oc1ccccc1)[N+](=O)[O-]**

bond: length (Å)
C1-C2: 1.509
C2-O3: 1.417
O3-C4: 1.409
C4-C5: 1.527
C5-C6: 1.540
C6-N7: 1.459
N7-N8: 1.429
C6-C9: 1.554
C9-C10: 1.527
C10-C11: 1.510
C11-O12: 1.396
O12-C13: 1.348
C13=O14: 1.194
C13-O15: 1.334
O15-C16: 1.399
C16:C17: 1.383
C17:C18: 1.391
C18:C19: 1.390
C19:C20: 1.392
C20:C21: 1.389
C11-N22: 1.524
N22=O23: 1.218
N22-O24: 1.216
C10-C4: 1.522
C21:C16: 1.385

angle: value (degrees)
C1-C2-O3: 108.1
C2-O3-C4: 112.9
O3-C4-C5: 115.8
O3-C4-C10: 108.8
C5-C4-C10: 102.5
C4-C5-C6: 105.3
C5-C6-N7: 111.2
C5-C6-C9: 105.6
N7-C6-C9: 115.2
C6-N7-N8: 110.8
C6-C9-C10: 105.0
C9-C10-C11: 115.8
C9-C10-C4: 103.5
C11-C10-C4: 112.5

**CCO[C@@H]1C[C@H](NN)C[C@@H]1[C@H](OC(=O)Oc1ccccc1)[N+](=O)[O-]**

bond: length (Å)
C1-C2: 1.508
C2-O3: 1.424
O3-C4: 1.406
C4-C5: 1.529
C5-C6: 1.537
C6-N7: 1.462
N7-N8: 1.423
C6-C9: 1.544
C9-C10: 1.534
C10-C11: 1.518
C11-O12: 1.393
O12-C13: 1.346
C13=O14: 1.198
C13-O15: 1.330
O15-C16: 1.400
C16:C17: 1.385
C17:C18: 1.391
C18:C19: 1.391
C19:C20: 1.390
C20:C21: 1.391
C11-N22: 1.526
N22=O23: 1.211
N22-O24: 1.223
C10-C4: 1.540
C21:C16: 1.383

angle: value (degrees)
C1-C2-O3: 107.9
C2-O3-C4: 113.4
O3-C4-C5: 111.0
O3-C4-C10: 114.3
C5-C4-C10: 105.3
C4-C5-C6: 106.3
C5-C6-N7: 109.3
C5-C6-C9: 106.0
N7-C6-C9: 111.3
C6-N7-N8: 114.5
C6-C9-C10: 106.9
C9-C10-C11: 111.5
C9-C10-C4: 102.6
C11-C10-C4: 114.2

**C=CC/C=C/c1ccc(N)cc1**

bond: length (Å)
C1=C2: 1.332
C2-C3: 1.501
C3-C4: 1.500
C4=C5: 1.338
C5-C6: 1.465
C6:C7: 1.400
C7:C8: 1.384
C8:C9: 1.398
C9-N10: 1.396
C9:C11: 1.394
C11:C12: 1.388
C12:C6: 1.396

angle: value (degrees)
C1-C2-C3: 124.4
C2-C3-C4: 111.7
C3-C4-C5: 123.8
C4-C5-C6: 127.2
C5-C6-C7: 123.5
C5-C6-C12: 119.2
C7-C6-C12: 117.3
C6-C7-C8: 121.3
C7-C8-C9: 120.8
C8-C9-N10: 120.6
C8-C9-C11: 118.5
N10-C9-C11: 120.9
C9-C11-C12: 120.3
C11-C12-C6: 121.8

**CCc1cc(-c2ccc(OC)cc2)no1**

bond: length (Å)
C1-C2: 1.521
C2-C3: 1.487
C3:C4: 1.355
C4:C5: 1.427
C5-C6: 1.466
C6:C7: 1.402
C7:C8: 1.380
C8:C9: 1.398
C9-O10: 1.358
O10-C11: 1.414
C9:C12: 1.391
C12:C13: 1.394
C5:N14: 1.312
N14:O15: 1.394
O15:C3: 1.345
C13:C6: 1.389

angle: value (degrees)
C1-C2-C3: 112.3
C2-C3-C4: 133.6
C2-C3-O15: 116.6
C4-C3-O15: 109.8
C3-C4-C5: 104.1
C4-C5-C6: 128.4
C4-C5-N14: 111.1
C6-C5-N14: 120.5
C5-C6-C7: 120.7
C5-C6-C13: 120.8
C7-C6-C13: 118.6
C6-C7-C8: 120.7
C7-C8-C9: 120.3
C8-C9-O10: 115.7

**NNc1ccc(CC=O)c(F)c1**

bond: length (Å)
N1-N2: 1.407
N2-C3: 1.392
C3:C4: 1.402
C4:C5: 1.383
C5:C6: 1.398
C6-C7: 1.503
C7-C8: 1.511
C8=O9: 1.206
C6:C10: 1.384
C10-F11: 1.348
C10:C12: 1.384
C12:C3: 1.394

angle: value (degrees)
N1-N2-C3: 120.1
N2-C3-C4: 119.3
N2-C3-C12: 121.7
C4-C3-C12: 119.0
C3-C4-C5: 120.4
C4-C5-C6: 121.8
C5-C6-C7: 122.3
C5-C6-C10: 116.0
C7-C6-C10: 121.6
C6-C7-C8: 110.5
C7-C8-O9: 124.0
C6-C10-F11: 118.3
C6-C10-C12: 124.2
F11-C10-C12: 117.5